**Calculated enthalpies of homolysis of NC(C(=O)O)C(=O)OCC(=O)O (isolated molecules, 298.15 K, machine-learned potential, ±0.5 kcal/mol)**

bond  radicals formed                                  enthalpy of homolysis (kcal/mol)
C-C   N[CH]C(=O)OCC(=O)O + O=[C]O                      71.6
C-C   N[CH]C(=O)O + O=[C]OCC(=O)O                      74.0
C-H   N[C](C(=O)O)C(=O)OCC(=O)O + hydrogen atom, [H]   77.0
C-N   amino radical, [NH2] + O=C(O)[CH]C(=O)OCC(=O)O   80.7
C-O   NC(C([O])=O)C(=O)O + [CH2]C(=O)O                 85.5
C-C   [CH2]OC(=O)C(N)C(=O)O + O=[C]O                   91.4
C-H   NC(C(=O)O)C(=O)O[CH]C(=O)O + hydrogen atom, [H]  96.2
C-O   NC([C]=O)C(=O)O + [O]CC(=O)O                     102.3
N-H   [NH]C(C(=O)O)C(=O)OCC(=O)O + hydrogen atom, [H]  104.5
C-O   NC(C(=O)O)C(=O)OC[C]=O + hydroxyl radical, [OH]  110.1
C-O   NC([C]=O)C(=O)OCC(=O)O + hydroxyl radical, [OH]  110.7
O-H   NC(C(=O)O)C(=O)OCC([O])=O + hydrogen atom, [H]   112.6
O-H   NC(C([O])=O)C(=O)OCC(=O)O + hydrogen atom, [H]   113.4